Electron affinities of radicals (computed, isolated molecules, 298.15 K, ±0.02 eV)

{"radical": "CN(C)C(=O)C=C[C](O)C(=O)O", "anion": "CN(C)C(=O)C=C[C-](O)C(=O)O", "electron_affinity_ev": 2.169}
{"radical": "CN(C)C(=O)C=CC(O)C([O])=O", "anion": "CN(C)C(=O)C=CC(O)C(=O)[O-]", "electron_affinity_ev": 4.161}
{"radical": "CN(C)C(=O)C=CC[O]", "anion": "CN(C)C(=O)C=CC[O-]", "electron_affinity_ev": 2.289}
{"radical": "CN(C)C([O])C=CC(=O)c1ccc(F)cc1", "anion": "CN(C)C([O-])C=CC(=O)c1ccc(F)cc1", "electron_affinity_ev": 2.798}
{"radical": "COC(=O)C(=O)C=CC([O])C(C)(C)C", "anion": "COC(=O)C(=O)C=CC([O-])C(C)(C)C", "electron_affinity_ev": 2.796}
{"radical": "COC(=O)[C](O)C=CC(=O)Cl", "anion": "COC(=O)[C-](O)C=CC(=O)Cl", "electron_affinity_ev": 2.679}
{"radical": "COC(=O)C([O])C=CC(=O)Cl", "anion": "COC(=O)C([O-])C=CC(=O)Cl", "electron_affinity_ev": 3.142}
{"radical": "COC([O])C=CC(=O)C(F)F", "anion": "COC([O-])C=CC(=O)C(F)F", "electron_affinity_ev": 3.122}
{"radical": "COC(O)C=CC(=O)[C](F)F", "anion": "COC(O)C=CC(=O)[C-](F)F", "electron_affinity_ev": 2.621}
{"radical": "COC([O])C=CC(=O)CC(=O)O", "anion": "COC([O-])C=CC(=O)CC(=O)O", "electron_affinity_ev": 3.320}
{"radical": "COC(O)C=CC(=O)[CH]C(=O)O", "anion": "COC(O)C=CC(=O)[CH-]C(=O)O", "electron_affinity_ev": 3.490}
{"radical": "COC(O)C=CC(=O)CC([O])=O", "anion": "COC(O)C=CC(=O)CC(=O)[O-]", "electron_affinity_ev": 4.048}
{"radical": "COC([O])C=CC(=O)CF", "anion": "COC([O-])C=CC(=O)CF", "electron_affinity_ev": 2.940}
{"radical": "COC(O)C=CC(=O)[CH]F", "anion": "COC(O)C=CC(=O)[CH-]F", "electron_affinity_ev": 2.568}
{"radical": "CO[CH]C(=O)C=CC(O)C1CCC1", "anion": "CO[CH-]C(=O)C=CC(O)C1CCC1", "electron_affinity_ev": 2.040}
{"radical": "COCC(=O)C=CC([O])C1CCC1", "anion": "COCC(=O)C=CC([O-])C1CCC1", "electron_affinity_ev": 2.610}
{"radical": "CO[CH]C(=O)C=CC(O)O", "anion": "CO[CH-]C(=O)C=CC(O)O", "electron_affinity_ev": 2.319}
{"radical": "COCC(=O)C=CC([O])O", "anion": "COCC(=O)C=CC([O-])O", "electron_affinity_ev": 2.989}
{"radical": "CO[CH]C(=O)C=CCO", "anion": "CO[CH-]C(=O)C=CCO", "electron_affinity_ev": 1.978}
{"radical": "COCC(=O)C=CC[O]", "anion": "COCC(=O)C=CC[O-]", "electron_affinity_ev": 2.464}
{"radical": "COCC([O])C=CC(=O)c1ccc(C#N)cc1", "anion": "COCC([O-])C=CC(=O)c1ccc(C#N)cc1", "electron_affinity_ev": 2.877}